Calculated conformers (isolated molecules, atoms numbered as in the SMILES, hydrogens last, from a machine-learned potential, ±0.1 kcal/mol)

C[S@](=O)[C@H]1N[C@H]1C(F)(F)F:

{"conformer": "1", "shape": "C1-S2-C4-N5 -150°; N5-C6-C7-F8 -80°", "relative_energy_kcal_per_mol": 0.00}
{"conformer": "2", "shape": "C1-S2-C4-N5 91°; N5-C6-C7-F8 -13°; hydrogen bond N5-H···O3 2.15 Å", "relative_energy_kcal_per_mol": 0.35}
{"conformer": "3", "shape": "C1-S2-C4-N5 11°; N5-C6-C7-F8 -85°", "relative_energy_kcal_per_mol": 4.05}
{"conformer": "4", "shape": "C1-S2-C4-N5 67°; N5-C6-C7-F8 6°", "relative_energy_kcal_per_mol": 4.72}

C[S@](=O)[C@@H]1N[C@@H]1C(F)(F)F:

{"conformer": "1", "shape": "C1-S2-C4-N5 -69°; N5-C6-C7-F8 -32°", "relative_energy_kcal_per_mol": 0.00}
{"conformer": "2", "shape": "C1-S2-C4-N5 -78°; N5-C6-C7-F8 94°", "relative_energy_kcal_per_mol": 1.17}
{"conformer": "3", "shape": "C1-S2-C4-N5 154°; N5-C6-C7-F8 -124°", "relative_energy_kcal_per_mol": 2.22}

CO/C(CC#N)=N\C[N+](=O)[O-]:

{"conformer": "1", "shape": "C1-O2-C3-C4 -23°; O2-C3-C4-C5 -59°; C3-N7-C8-N9 -68°; N7-C8-N9-O10 -178°", "relative_energy_kcal_per_mol": 0.00}
{"conformer": "2", "shape": "C1-O2-C3-C4 17°; O2-C3-C4-C5 -70°; C3-N7-C8-N9 69°; N7-C8-N9-O10 177°", "relative_energy_kcal_per_mol": 1.07}
{"conformer": "3", "shape": "C1-O2-C3-C4 -4°; O2-C3-C4-C5 -67°; C3-N7-C8-N9 -178°; N7-C8-N9-O10 -95°", "relative_energy_kcal_per_mol": 1.52}
{"conformer": "4", "shape": "C1-O2-C3-C4 -27°; O2-C3-C4-C5 -174°; C3-N7-C8-N9 -66°; N7-C8-N9-O10 0°", "relative_energy_kcal_per_mol": 1.96}

CN(C)[C@@H]1NC[C@](CO)(OC(F)(F)F)CN1:

{"conformer": "1", "shape": "C1-N2-C4-N5 -167°; C6-C7-C8-O9 -51°; C7-C8-O9-H29 -76°; C6-C7-O10-C11 163°; C7-O10-C11-F12 167°; N2 on C4 equatorial; C8 on C7 equatorial; O10 on C7 axial", "relative_energy_kcal_per_mol": 0.00}
{"conformer": "2", "shape": "C1-N2-C4-N5 56°; C6-C7-C8-O9 55°; C7-C8-O9-H29 171°; C6-C7-O10-C11 -162°; C7-O10-C11-F12 -47°; N2 on C4 equatorial; C8 on C7 equatorial; O10 on C7 axial", "relative_energy_kcal_per_mol": 1.21}
{"conformer": "3", "shape": "C1-N2-C4-N5 -71°; C6-C7-C8-O9 -180°; C7-C8-O9-H29 63°; C6-C7-O10-C11 -94°; C7-O10-C11-F12 -176°; N2 on C4 equatorial; C8 on C7 equatorial; O10 on C7 axial", "relative_energy_kcal_per_mol": 1.46}
{"conformer": "4", "shape": "C1-N2-C4-N5 55°; C6-C7-C8-O9 -59°; C7-C8-O9-H29 -165°; C6-C7-O10-C11 -167°; C7-O10-C11-F12 -47°; N2 on C4 equatorial; C8 on C7 equatorial; O10 on C7 axial", "relative_energy_kcal_per_mol": 2.04}
{"conformer": "5", "shape": "C1-N2-C4-N5 -57°; C6-C7-C8-O9 59°; C7-C8-O9-H29 94°; C6-C7-O10-C11 -52°; C7-O10-C11-F12 61°; N2 on C4 equatorial; C8 on C7 equatorial; O10 on C7 axial", "relative_energy_kcal_per_mol": 3.38}

CN(C)[C@@H]1NC[C@@](CO)(OC(F)(F)F)CN1:

{"conformer": "1", "shape": "C1-N2-C4-N5 55°; C6-C7-C8-O9 49°; C7-C8-O9-H29 75°; C6-C7-O10-C11 -165°; C7-O10-C11-F12 -167°; N2 on C4 equatorial; C8 on C7 axial; O10 on C7 equatorial", "relative_energy_kcal_per_mol": 0.00}
{"conformer": "2", "shape": "C1-N2-C4-N5 55°; C6-C7-C8-O9 -58°; C7-C8-O9-H29 -46°; C6-C7-O10-C11 90°; C7-O10-C11-F12 70°; N2 on C4 equatorial; C8 on C7 axial; O10 on C7 equatorial; hydrogen bond N5-H···O9 2.29 Å; hydrogen bond O9-H···N16 1.99 Å", "relative_energy_kcal_per_mol": 0.12}
{"conformer": "3", "shape": "C1-N2-C4-N5 56°; C6-C7-C8-O9 177°; C7-C8-O9-H29 -60°; C6-C7-O10-C11 31°; C7-O10-C11-F12 171°; N2 on C4 equatorial; C8 on C7 axial; O10 on C7 equatorial", "relative_energy_kcal_per_mol": 1.53}
{"conformer": "4", "shape": "C1-N2-C4-N5 56°; C6-C7-C8-O9 67°; C7-C8-O9-H29 -68°; C6-C7-O10-C11 165°; C7-O10-C11-F12 -73°; N2 on C4 equatorial; C8 on C7 axial; O10 on C7 equatorial", "relative_energy_kcal_per_mol": 4.07}
{"conformer": "5", "shape": "C1-N2-C4-N5 177°; C6-C7-C8-O9 66°; C7-C8-O9-H29 -66°; C6-C7-O10-C11 168°; C7-O10-C11-F12 165°; N2 on C4 axial; C8 on C7 equatorial; O10 on C7 axial", "relative_energy_kcal_per_mol": 4.27}

CCN1CC[C@H](C(=O)O)CC1=O:

{"conformer": "1", "shape": "C1-C2-N3-C4 -82°; C5-C6-C7-O8 -9°; C6-C7-O9-H23 179°", "relative_energy_kcal_per_mol": 0.00}
{"conformer": "2", "shape": "C1-C2-N3-C4 82°; C5-C6-C7-O8 -106°; C6-C7-O9-H23 -178°", "relative_energy_kcal_per_mol": 0.23}
{"conformer": "3", "shape": "C1-C2-N3-C4 85°; C5-C6-C7-O8 8°; C6-C7-O9-H23 -179°", "relative_energy_kcal_per_mol": 0.40}
{"conformer": "4", "shape": "C1-C2-N3-C4 -91°; C5-C6-C7-O8 12°; C6-C7-O9-H23 -178°", "relative_energy_kcal_per_mol": 0.42}